# Acidities of CC(=O)CN1CC1c1ccc(Cl)cc1 (calculated, isolated molecules, 298.15 K, ±2 kJ/mol)

ion formed: atom | deprotonation enthalpy (kJ/mol)
- CC(=O)[CH-]N1CC1c1ccc(Cl)cc1: C | 1495.8
- [CH2-]C(=O)CN1CC1c1ccc(Cl)cc1: C | 1502.2